Computed bond dissociation enthalpies (isolated molecules, 298.15 K, from a machine-learned potential, ±0.5 kcal/mol):

**CP(C)c1cnccn1**

bond: radicals formed; bond dissociation enthalpy (kcal/mol)
C-H: CP(C)c1[c]nccn1 + hydrogen atom ([H]); 108.2
C-H: CP(C)c1cn[c]cn1 + hydrogen atom ([H]); 107.2
C-H: CP(C)c1cnc[c]n1 + hydrogen atom ([H]); 106.9
C-H: [CH2]P(C)c1cnccn1 + hydrogen atom ([H]); 98.3
C-P: C[P]C + [c]1cnccn1; 80.8
C-P: methyl radical ([CH3]) + C[P]c1cnccn1; 70.9

**C1COCOC1**

C-H: [CH]1COCOC1 + hydrogen atom ([H]); 101.7
C-H: [CH]1CCOCO1 + hydrogen atom ([H]); 96.3
C-H: [CH]1OCCCO1 + hydrogen atom ([H]); 96.0

**CC(C=O)CCC(F)(F)F**

C-F: CC(C=O)CC[C](F)F + fluorine atom ([F]); 127.4
C-H: [CH2]C(C=O)CCC(F)(F)F + hydrogen atom ([H]); 101.8
C-C: [CH2]CC(C)C=O + F[C](F)F; 101.8
C-H: CC(C=O)C[CH]C(F)(F)F + hydrogen atom ([H]); 101.6
C-H: CC([CH]CC(F)(F)F)C=O + hydrogen atom ([H]); 99.5
C-C: [CH2]C(C)C=O + [CH2]C(F)(F)F; 93.0
C-H: CC([C]=O)CCC(F)(F)F + hydrogen atom ([H]); 89.6
C-H: C[C](C=O)CCC(F)(F)F + hydrogen atom ([H]); 87.7
C-C: C[CH]CCC(F)(F)F + formyl radical ([CH]=O); 81.9
C-C: methyl radical ([CH3]) + O=C[CH]CCC(F)(F)F; 80.6
C-C: C[CH]C=O + [CH2]CC(F)(F)F; 79.2

**Brc1nc(Cc2ccccc2)co1**

C-H: Brc1nc(Cc2ccccc2)[c]o1 + hydrogen atom ([H]); 121.4
C-H: Brc1nc(Cc2cc[c]cc2)co1 + hydrogen atom ([H]); 112.9
C-H: Brc1nc(Cc2c[c]ccc2)co1 + hydrogen atom ([H]); 112.6
C-H: Brc1nc(Cc2[c]cccc2)co1 + hydrogen atom ([H]); 112.5
C-C: Brc1n[c]co1 + benzyl radical ([CH2]c1ccccc1); 99.1
C-C: [CH2]c1coc(Br)n1 + phenyl radical ([c]1ccccc1); 91.5
C-Br: bromine atom ([Br]) + [c]1nc(Cc2ccccc2)co1; 83.1
C-H: Brc1nc([CH]c2ccccc2)co1 + hydrogen atom ([H]); 81.2